Computed heats of reaction (isolated molecules, 298.15 K, machine-learned potential, ±0.6 kcal/mol)

reaction                                                                          type                                             heat of reaction (kcal/mol)  ΔG (kcal/mol)
Oc1ccc(S)o1 + nitric acid (O[N+](=O)[O-]) -> O=[N+]([O-])c1cc(O)oc1S + water (O)  nitration of the aromatic ring with nitric acid  -28.4                        -27.2
C#Cc1cc(C#N)oc1O + water (O) -> C#Cc1cc(C(N)=O)oc1O                               addition of water to the C≡N bond                -22.7                        -11.9
C#Cc1cc(C(C)C)oc1C(N)=O + methane (C) -> C#Cc1cc(CC)oc1C(N)=O + ethane (CC)       exchange of groups with methane                  3.6                          2.8